Computed geometry (gas phase, Å, at the energy minimum)

32
C8H20N3P
H -0.9298 -0.5224 1.6702
N 1.3948 2.0859 -2.0300
H -0.6830 -0.8193 -3.1196
H 1.4513 -1.7452 0.3054
P -1.9164 -0.5999 -1.0033
C -0.3305 0.1097 -0.4081
H -1.4487 -2.6544 0.2104
N 1.1452 -0.1230 1.6027
H 0.8674 -2.2081 1.9155
H 0.9529 2.7975 -2.5967
H -2.4393 -0.8961 -3.3593
H 0.0499 2.2914 1.7117
H -1.6671 0.6600 -3.0687
C -0.5784 1.6269 1.1224
H 1.0730 1.1841 -2.3771
H 0.5790 -0.4863 3.6196
C 1.2526 0.1527 3.0276
C -1.5134 -2.3858 -0.8438
H 2.5439 -1.6684 1.6881
C 1.5168 -1.5089 1.3651
H 1.0092 1.1914 3.2343
N 0.9627 2.2894 -0.6857
H 1.6671 1.8694 -0.0897
C -0.3147 1.6720 -0.3905
H 2.2744 -0.0313 3.3542
H -1.0794 2.1560 -1.0011
H -0.5681 -2.6316 -1.3317
H -2.3081 -2.9810 -1.2925
C -1.6417 -0.3982 -2.8090
H 0.5139 -0.3500 -0.9305
H -1.6236 1.7972 1.3693
C -0.2118 0.1262 1.1408

Structure: CN(C)[C@H]1C[C@@H](NN)[C@@H]1P(C)C

41
C14H23N3O
H 4.3467 -1.4374 1.2153
C -1.2081 0.1932 0.5135
H 1.2174 -2.9970 0.4704
H -3.8763 -1.3877 -0.7877
H 0.8575 1.6014 1.3427
H -2.4397 -1.9112 1.8910
H 2.9653 -3.1655 0.5255
H 1.4859 2.3737 -2.6363
H -2.6129 3.5751 -2.3729
C -0.9573 1.1794 -0.6144
H -4.0409 -1.2099 1.6250
H -2.4486 -0.7470 -1.6052
C -0.1109 -0.8696 0.5710
C -0.5358 3.0789 -2.6282
C 1.2797 -0.2366 0.5741
H -2.8166 -0.2935 2.5134
C 3.6624 -0.7514 0.7181
O 0.8566 0.3720 2.8323
H -2.3181 -2.1987 -0.5891
H 2.2101 -2.4269 -0.8886
N 2.3015 -1.2421 0.8936
H 3.7586 0.2303 1.1724
C 0.5022 2.2696 -2.1956
H 3.9609 -0.6867 -0.3379
H -1.1766 0.7494 1.4557
H -0.3647 3.8098 -3.4061
N 1.4366 0.8081 1.5953
H 1.6052 -0.0375 3.2728
H -2.9695 1.8861 -0.5934
H 1.6725 -0.3027 -1.5296
N -2.5687 -0.3413 0.4424
C -1.7953 2.9465 -2.0486
C -2.8044 -1.2180 -0.6899
C 0.3089 1.3135 -1.1931
H -0.2311 -1.4842 1.4616
C 2.1533 -2.5135 0.2075
H -0.1957 -1.5118 -0.3072
C 1.4858 0.4631 -0.7716
C -1.9971 2.0074 -1.0496
C -2.9781 -0.9759 1.6803
H 2.3789 1.0887 -0.7286

Structure: CN(C)[C@H]1C[C@@](NO)(N(C)C)Cc2ccccc21

24
C7H14FNO
C -1.9471 0.2240 -1.1953
H -2.0561 -1.7798 -0.3688
C -1.0902 0.9066 -0.1050
H -1.6749 -1.7547 -2.0992
F 0.6716 -0.6901 -1.8591
C -1.5135 -1.2461 -1.1515
H -0.4288 -0.6608 1.2453
H 0.8133 0.9002 2.6636
H -3.0113 0.3361 -1.0040
H 3.1840 -0.1037 1.1834
H 1.9365 -1.2066 1.7946
H 2.3983 -1.2205 0.0740
H 0.4830 2.1928 1.4915
H -1.7005 1.2555 0.7260
C 1.1654 1.3828 1.7370
O -1.7470 0.7955 -2.4774
N 1.2561 0.4447 0.6311
C -0.0453 -0.1300 0.3520
H 2.1482 1.8100 1.9260
H -0.8252 0.6551 -2.7126
C -0.0546 -1.1734 -0.7619
H 0.3910 -2.1265 -0.4864
H -0.5901 1.7700 -0.5416
C 2.2373 -0.5809 0.9383

Structure: CN(C)[C@H]1C[C@@H](O)C[C@H]1F

30
C9H15N3O2S
H 1.5360 0.6705 -1.9321
H 2.1840 0.6314 2.4644
C 0.1855 -2.6360 1.8930
C 1.7367 0.6191 1.4738
C 1.2434 1.7137 -2.0239
H 0.4090 -0.4451 -0.7318
H 0.7543 -3.5594 1.9810
H -0.4447 3.5800 -2.6855
H -2.1853 -3.6156 -1.7773
H -1.4658 3.4826 -1.2459
H -0.0909 -0.1940 2.2461
C 0.5668 -0.3423 1.3833
C -0.2274 1.5169 -0.0888
S 1.0148 2.2347 1.1210
C -0.9874 -2.8509 1.0012
N -2.2309 -2.6371 1.2653
C -0.4575 3.3284 -1.6265
N -0.0778 1.9355 -1.4581
H 1.2124 1.9614 -3.0832
N -2.9361 -2.9439 0.0922
H -1.1680 -0.4118 0.0487
C -0.1599 -0.0021 0.0845
H 2.0071 2.3333 -1.5374
H -1.1896 1.8933 0.2504
O 1.0822 -1.6698 1.3993
C -2.0431 -3.3066 -0.7583
O -0.7833 -3.2833 -0.2684
H 0.2267 4.0100 -1.1010
H -0.2063 -2.3600 2.8746
H 2.4951 0.3470 0.7392

Structure: CN(C)[C@H]1C[C@@H](OCc2nnco2)CS1

28
C8H18NP
H -3.5766 0.6906 -0.5089
C 2.0164 -0.4403 -2.7028
H -3.2308 1.8039 0.8302
C 3.1826 -0.9760 -0.6936
C -0.4156 0.2167 -0.9767
H 2.6016 -1.1815 -3.2445
H 1.5361 1.1072 -0.5966
H -1.9674 1.2262 2.9980
H 0.5383 -1.3499 0.9201
H -0.7217 1.4473 0.8044
H -3.0406 -0.1086 3.4646
H 3.7409 -0.0258 -0.6970
H 2.5167 0.5364 -2.8018
H -4.4667 0.5417 1.0040
H 3.0673 -1.3023 0.3386
C -0.7344 0.3883 0.5302
H 1.0339 -0.3714 -3.1668
H 3.7711 -1.7210 -1.2264
C -3.4933 0.7756 0.5743
N 1.8781 -0.8484 -1.3168
H -1.2974 -0.3610 3.4279
H 1.2120 0.1225 1.6730
C 0.6367 -0.2663 0.8354
H -0.7203 1.0100 -1.6558
H -0.7738 -0.7472 -1.3422
C 1.0713 0.1055 -0.5938
C -2.1245 0.1479 2.9337
P -2.2398 -0.4200 1.1892

Structure: CN(C)[C@@H]1C[C@H](P(C)C)C1

28
C8H18NP
H 3.1665 -2.0630 2.3256
H -0.6736 3.0791 -2.9474
H 0.5626 -2.6062 3.5478
C 0.2784 -1.0954 0.1042
H 1.8048 0.4158 -0.6398
N -1.0607 1.5572 -1.5729
H -0.1659 1.5527 0.3436
H 0.0508 3.3576 -1.3493
H 0.7418 2.1467 -2.4492
H -1.6686 -0.3147 0.9798
C -0.1900 2.5909 -2.1028
H -2.9600 1.3562 -0.7274
H -2.1612 2.8927 -0.3333
C -1.1062 -0.3984 0.0502
C 0.8167 0.0057 -0.8465
H 0.1816 -3.3162 1.9660
H 3.2427 -1.2517 0.7641
C -2.3122 2.1377 -1.1211
C -0.4079 0.8664 -0.4836
P 1.0429 -1.0198 1.7727
H -2.8177 2.6131 -1.9603
H -0.9087 -2.1268 2.7076
C 0.1349 -2.4057 2.5661
C 2.6217 -1.8818 1.3998
H 2.4506 -2.8353 0.8965
H 0.3159 -2.1179 -0.2770
H -1.7386 -0.8311 -0.7246
H 0.7594 -0.3077 -1.8886

Structure: CN(C)[C@@H]1C[C@@H](P(C)C)C1